## Acidities, calculated (isolated molecules, 298.15 K, ±0.02 eV)

### CN(C)c1cc(C(=O)O)ccc1C(F)(F)F

ion formed: atom | deprotonation enthalpy (eV)
CN(C)c1cc(C(=O)[O-])ccc1C(F)(F)F: O | 14.421

### N#CCS(=O)(=O)NCN

N#CCS(=O)(=O)[N-]CN: N | 14.404
N#C[CH-]S(=O)(=O)NCN: C | 14.723